# Effects of one substituent (computed, isolated molecules, 298.15 K, from a machine-learned potential, ±0.5 kcal/mol)

## Bond dissociation enthalpy

substituent: molecule | product | bond dissociation enthalpy (kcal/mol)
- 2-thienyl: CN(Cc1cccs1)C(=O)CC1CC1 | C[N]C(=O)CC1CC1 + [CH2]c1cccs1 | 75.2
- vinyl: C=CCN(C)C(=O)CC1CC1 | [CH2]C=C + C[N]C(=O)CC1CC1 | 75.3
- phenyl: CN(Cc1ccccc1)C(=O)CC1CC1 | C[N]C(=O)CC1CC1 + [CH2]c1ccccc1 | 77.9
- formyl: CN(CC=O)C(=O)CC1CC1 | C[N]C(=O)CC1CC1 + [CH2]C=O | 81.9
- methylthio: CSCN(C)C(=O)CC1CC1 | [CH2]SC + C[N]C(=O)CC1CC1 | 83.5
- dimethylamino: CN(C)CN(C)C(=O)CC1CC1 | [CH2]N(C)C + C[N]C(=O)CC1CC1 | 83.6
- acetyl: CC(=O)CN(C)C(=O)CC1CC1 | [CH2]C(C)=O + C[N]C(=O)CC1CC1 | 84.2
- mercapto: CN(CS)C(=O)CC1CC1 | C[N]C(=O)CC1CC1 + [CH2]S | 84.8
- H: CN(C)C(=O)CC1CC1 | [CH3] + C[N]C(=O)CC1CC1 | 87.8
- isopropyl: CC(C)CN(C)C(=O)CC1CC1 | [CH2]C(C)C + C[N]C(=O)CC1CC1 | 89.4
- bromo: CN(CBr)C(=O)CC1CC1 | C[N]C(=O)CC1CC1 + [CH2]Br | 91.6
- fluoro: CN(CF)C(=O)CC1CC1 | C[N]C(=O)CC1CC1 + [CH2]F | 95.4

- benzyl: NCCCCCCc1ccccc1 | [CH2]CN + [CH2]CCCc1ccccc1 | 88.6
- tert-butyl: CC(C)(C)CCCCCN | [CH2]CCC(C)(C)C + [CH2]CN | 88.9
- methylthio: CSCCCCCN | [CH2]CCSC + [CH2]CN | 88.9
- formyl: NCCCCCC=O | [CH2]CN + [CH2]CCC=O | 89.0
- methoxy: COCCCCCN | [CH2]CCOC + [CH2]CN | 89.0
- isopropyl: CC(C)CCCCCN | [CH2]CCC(C)C + [CH2]CN | 89.0
- acetamido: CC(=O)NCCCCCN | [CH2]CCNC(C)=O + [CH2]CN | 89.1
- ethynyl: C#CCCCCCN | C#CCC[CH2] + [CH2]CN | 89.2
- trifluoromethyl: NCCCCCC(F)(F)F | [CH2]CN + [CH2]CCC(F)(F)F | 89.3
- methylsulfonyl: CS(=O)(=O)CCCCCN | [CH2]CCS(C)(=O)=O + [CH2]CN | 89.7
- acetyl: CC(=O)CCCCCN | [CH2]CCC(C)=O + [CH2]CN | 90.0
- hydroxymethyl: NCCCCCCO | [CH2]CN + [CH2]CCCO | 91.4

## Deprotonation enthalpy

substituent: molecule | product | deprotonation enthalpy (kcal/mol)
- 4-cyanophenyl: N#Cc1ccc(NC(=O)NBr)cc1 | N#Cc1ccc(NC(=O)[N-]Br)cc1 | 325.6
- trifluoromethoxy: O=C(NBr)NOC(F)(F)F | O=C([N-]Br)NOC(F)(F)F | 327.6
- 4-chlorophenyl: O=C(NBr)Nc1ccc(Cl)cc1 | O=C([N-]Br)Nc1ccc(Cl)cc1 | 331.7
- chloromethyl: O=C(NBr)NCCl | O=C([N-]Br)NCCl | 334.7
- vinyl: C=CNC(=O)NBr | C=CNC(=O)[N-]Br | 336.1
- hydroxymethyl: O=C(NBr)NCO | O=C([N-]Br)NCO | 336.3
- methoxy: CONC(=O)NBr | CONC(=O)[N-]Br | 337.0
- H: NC(=O)NBr | NC(=O)[N-]Br | 342.7